## Proton affinities, calculated (gas phase, 298.15 K, machine-learned potential, ±0.02 eV)

### CN(C)C1CCC(F)CC1

| ion formed | atom | proton affinity (eV) |
| --- | --- | --- |
| C[NH+](C)C1CCC(F)CC1 | N | 10.075 |

### CS(=O)C1CCC1F

| ion formed | atom | proton affinity (eV) |
| --- | --- | --- |
| CS(=[OH+])C1CCC1F | O | 9.171 |

### Cc1ccc([Si](C)(C)C)c(N(C)c2ncno2)c1

| ion formed | atom | proton affinity (eV) |
| --- | --- | --- |
| Cc1ccc([Si](C)(C)C)c(N(C)c2[nH+]cno2)c1 | N | 9.704 |
| Cc1ccc([Si](C)(C)C)c(N(C)c2nc[nH+]o2)c1 | N | 9.342 |
| Cc1ccc([Si](C)(C)C)c([NH+](C)c2ncno2)c1 | N | 8.918 |

### CC(CCO)C(=O)O

| ion formed | atom | proton affinity (eV) |
| --- | --- | --- |
| CC(CCO)C(O)=[OH+] | O | 9.158 |

### FC(F)(F)c1ccnc(Cl)n1

| ion formed | atom | proton affinity (eV) |
| --- | --- | --- |
| FC(F)(F)c1cc[nH+]c(Cl)n1 | N | 8.663 |
| FC(F)(F)c1ccnc(Cl)[nH+]1 | N | 8.606 |

### C#CC1CC(=O)N(C(=O)OC)C1

| ion formed | atom | proton affinity (eV) |
| --- | --- | --- |
| C#CC1CC(=[OH+])N(C(=O)OC)C1 | O | 9.361 |
| C#CC1CC(=O)N(C(=[OH+])OC)C1 | O | 9.286 |

### OCc1cccc2cc(F)[nH]c12

| ion formed | atom | proton affinity (eV) |
| --- | --- | --- |
| [OH2+]Cc1cccc2cc(F)[nH]c12 | O | 8.140 |